Calculated tautomers (isolated molecules, 298.15 K, machine-learned potential, ±0.5 kcal/mol)

| tautomer A | tautomer B | ΔH (A to B) (kcal/mol) | ΔG (A to B) (kcal/mol) |
| --- | --- | --- | --- |
| CCCOC(O)=C(O)C1CC1 | CCCOC(=O)C(O)C1CC1 | -26.7 | -26.5 |
| CCCOC(O)C(=O)C1CC1 | CCCOC(=O)C(O)C1CC1 | -11.4 | -10.8 |
| CCCOC(O)C(O)=C1CC1 | CCCOC(=O)C(O)C1CC1 | -36.1 | -35.1 |
| CCCOC(O)C(=O)CC | CCCOC(=O)C(O)CC | -13.6 | -13.1 |
| CCCOC(O)=C(O)CC | CCCOC(=O)C(O)CC | -27.0 | -26.6 |
| CC=C(O)C(O)OCCC | CCCOC(=O)C(O)CC | -23.4 | -23.3 |
| CCCOC(O)C(=O)N(C)C | CCCOC(=O)C(O)N(C)C | 1.5 | 2.5 |
| CCCOC(O)=C(O)N(C)C | CCCOC(=O)C(O)N(C)C | -25.8 | -25.5 |
| CCCOC(=O)C(O)N=C(C)O | CCCOC(=O)C(O)NC(C)=O | -10.9 | -12.1 |
| C=C(O)NC(=O)C(O)OCCC | CCCOC(=O)C(O)NC(C)=O | -22.6 | -23.5 |
| C=C(O)NC(O)C(=O)OCCC | CCCOC(=O)C(O)NC(C)=O | -26.4 | -27.0 |
| CCCOC(O)C(=O)N=C(C)O | CCCOC(=O)C(O)NC(C)=O | -15.4 | -15.9 |
| CCCOC(O)=C(O)OC | CCCOC(=O)C(O)OC | -31.6 | -30.5 |
| CCCOC(O)C(=O)OC | CCCOC(=O)C(O)OC | 0.0 | 0.3 |
| CCCOC(O)C(O)=S | CCCOC(=O)C(O)S | -13.1 | -13.3 |
| CCCOC(O)=C(O)S | CCCOC(=O)C(O)S | -25.7 | -25.4 |
| CCCOC(O)C(=O)S | CCCOC(=O)C(O)S | -8.8 | -8.5 |
| CCCOC(O)C(=O)S(C)(=O)=O | CCCOC(=O)C(O)S(C)(=O)=O | -21.0 | -20.7 |
| CCCOC(O)=C(O)S(C)(=O)=O | CCCOC(=O)C(O)S(C)(=O)=O | -20.8 | -20.5 |
| CCCOC(O)=C(O)SC | CCCOC(=O)C(O)SC | -25.2 | -24.7 |
| CCCOC(O)C(=O)SC | CCCOC(=O)C(O)SC | -7.0 | -6.6 |